# Calculated reaction thermochemistry (isolated molecules, 298.15 K, machine-learned potential, ±3 kJ/mol)

| reaction | type | ΔH (kJ/mol) |
| --- | --- | --- |
| CC(C)(C)C(O)=CC(=O)CCN + Cl -> CC(C)(C)C(O)(Cl)CC(=O)CCN | addition of hydrogen chloride to the C=C bond | -17.4 |
| CC(C)(C)C(O)=CC(=O)CCN + ClCl -> CC(C)(C)C(O)=CC(=O)CC(N)Cl + Cl | chlorination of a saturated carbon | -146.2 |
| CC(C)(C)C(O)=CC(=O)CCN + CN -> CN=C(C=C(O)C(C)(C)C)CCN + O | imine formation with methylamine | 6.0 |
| CC(C)(C)C(O)=CC(=O)CCN + O -> CC(C)(C)C(O)(O)CC(=O)CCN | addition of water to the C=C bond | -18.6 |
| CC(C)(C)CC(=O)C=C(O)C(F)F + [H][H] -> CC(C)(C)CC(O)C=C(O)C(F)F | hydrogenation of the C=O bond | -18.6 |
| CC(C)(C)CC(=O)C=C(O)C(F)F + O -> CC(C)(C)CC(=O)CC(O)(O)C(F)F | addition of water to the C=C bond | -39.5 |
| CC(C)(C)CC(=O)C=C(O)C(F)F + CO -> COC(O)(C=C(O)C(F)F)CC(C)(C)C | addition of methanol to the carbonyl group | 7.4 |
| CC(C)(C)CC(=O)C=C(O)C(F)F + ClCl -> CC(C)(C)C(Cl)C(=O)C=C(O)C(F)F + Cl | chlorination of a saturated carbon | -115.8 |
| CC(C)C(O)=CC(=O)CC(C)(C)C + Br -> CC(C)C(O)(Br)CC(=O)CC(C)(C)C | addition of hydrogen bromide to the C=C bond | -26.0 |
| CC(C)C(O)=CC(=O)CC(C)(C)C + O -> CC(C)C(O)=CC(O)(O)CC(C)(C)C | hydration of the carbonyl group | 32.3 |
| CC(C)C(O)=CC(=O)CC(C)(C)C + CO -> COC(O)(C=C(O)C(C)C)CC(C)(C)C | addition of methanol to the carbonyl group | 17.0 |
| CC(C)C(O)=CC(=O)CC(C)(C)C + ClCl -> CC(C)C(O)=CC(=O)C(Cl)C(C)(C)C + Cl | chlorination of a saturated carbon | -118.4 |
| CC(C)C(O)=CC(=O)CC1CO1 + [H][H] -> CC(C)C(O)CC(=O)CC1CO1 | hydrogenation of the C=C bond | -52.0 |
| CC(C)C(O)=CC(=O)CC1CO1 + Cl -> CC(C)C(O)(Cl)CC(=O)CC1CO1 | addition of hydrogen chloride to the C=C bond | -18.7 |
| CC(C)C(O)=CC(=O)CC1CO1 + C -> C=C(O)C(C)C + CC(=O)CC1CO1 | exchange of groups with methane | 70.0 |
| CC(C)C(O)=CC(=O)CC1CO1 + NO -> CC(C)C(O)=CC(CC1CO1)=NO + O | oxime formation | -28.5 |
| CC(C)CC(=O)C=C(O)C(=O)O + C -> CC(=O)C=C(O)C(=O)O + CC(C)C | exchange of groups with methane | 10.5 |
| CC(C)CC(=O)C=C(O)C(=O)O + Br -> CC(C)CC(=O)C(Br)C(O)C(=O)O | addition of hydrogen bromide to the C=C bond | -8.1 |
| CC(C)CC(=O)C=C(O)C(=O)O + CO -> COC(=O)C(O)=CC(=O)CC(C)C + O | esterification with methanol | -19.3 |
| CC(C)CC(=O)C=C(O)C(=O)O + C#N -> CC(C)CC(O)(C#N)C=C(O)C(=O)O | addition of hydrogen cyanide to the carbonyl group | -1.5 |
| CC(C)CC(=O)C=C(O)C(N)=O + Cl -> CC(C)CC(=O)C(Cl)C(O)C(N)=O | addition of hydrogen chloride to the C=C bond | 7.2 |
| CC(C)CC(=O)C=C(O)C(N)=O + ClCl -> CC(CCl)CC(=O)C=C(O)C(N)=O + Cl | chlorination of a saturated carbon | -118.7 |
| CC(C)CC(=O)C=C(O)C(N)=O + C -> CCC(C)C + NC(=O)C(O)=CC=O | exchange of groups with methane | 46.3 |
| CC(C)CC(=O)C=C(O)C(N)=O + O -> CC(C)CC(O)(O)C=C(O)C(N)=O | hydration of the carbonyl group | 19.2 |
| CC(O)=CC(=O)C[SiH3] + [H][H] -> CC(O)CC(=O)C[SiH3] | hydrogenation of the C=C bond | -54.7 |
| CC(O)=CC(=O)C[SiH3] + NO -> CC(O)=CC(C[SiH3])=NO + O | oxime formation | -27.5 |
| CC(O)=CC(=O)C[SiH3] + ClCl -> CC(O)=CC(=O)C([SiH3])Cl + Cl | chlorination of a saturated carbon | -103.6 |
| CC(O)=CC(=O)C[SiH3] + [H][H] -> CC(O)=CC(O)C[SiH3] | hydrogenation of the C=O bond | -4.8 |
| CCC(O)=CC(=O)CC(C)=O + [H][H] -> CCC(O)=CC(O)CC(C)=O | hydrogenation of the C=O bond | -28.9 |
| CCC(O)=CC(=O)CC(C)=O + CN -> CCC(O)=CC(=O)CC(C)=NC + O | imine formation with methylamine | -4.3 |
| CCC(O)=CC(=O)CC(C)=O + Cl -> CCC(O)C(Cl)C(=O)CC(C)=O | addition of hydrogen chloride to the C=C bond | 15.7 |
| CCC(O)=CC(=O)CC(C)=O + BrBr -> CCC(O)(Br)C(Br)C(=O)CC(C)=O | addition of bromine to the C=C bond | -65.9 |